Computed positions (Å) and forces (eV/Å, ±0.009), distorted molecules. Atoms in the order of the SMILES, hydrogens last

C=C(CO/C=C/OC)Oc1ccccc1

Energy above the relaxed shape: 2.227 eV

29
positions, forces
C -0.956 1.326 0.727 2.030 -4.334 -4.208
C -0.084 0.299 0.324 -1.715 2.735 2.008
C -0.050 -0.359 -0.960 2.575 -1.816 -1.963
O -1.006 0.114 -1.783 -1.789 1.233 -1.592
C -1.095 -0.386 -3.049 0.522 -1.178 -1.048
C -0.318 -1.365 -3.586 0.335 0.667 1.403
O -0.398 -1.905 -4.817 0.447 0.082 -1.083
C -1.390 -1.373 -5.696 0.152 -2.834 2.573
O 0.946 -0.242 1.020 0.233 0.676 2.656
C 1.040 0.222 2.400 0.960 1.641 -2.404
C 0.324 -0.427 3.362 1.060 0.415 -0.688
C 0.492 0.002 4.662 -3.830 -3.799 3.437
C 1.240 1.019 5.042 2.686 3.226 -2.058
C 1.947 1.699 4.015 1.124 1.883 -1.173
C 1.845 1.401 2.630 -4.869 -5.749 7.550
H -1.728 1.541 0.021 -0.227 0.275 -0.205
H -0.960 1.722 1.642 0.155 1.440 3.303
H 1.019 -0.245 -1.425 -1.506 0.140 0.712
H -0.139 -1.463 -0.902 -0.050 0.283 0.547
H -1.882 0.019 -3.673 -0.058 0.328 0.606
H 0.526 -1.800 -3.044 -0.430 0.121 -0.141
H -1.362 -1.863 -6.604 0.416 -1.291 -1.663
H -1.294 -0.392 -5.863 0.484 3.840 -0.308
H -2.289 -1.615 -5.201 -1.588 0.146 0.167
H -0.239 -1.248 3.016 -0.742 -0.831 0.236
H -0.089 -0.542 5.548 1.085 0.956 -2.204
H 1.358 1.502 5.975 -0.272 -0.448 1.153
H 2.602 2.588 4.279 -0.918 -1.209 -0.163
H 2.308 1.782 1.906 3.728 3.403 -5.449

Bond to hydrogen, length, relaxed length, force on H away from its neighbour:
C1–H16 1.068 1.076 0.355
C1–H17 0.997 1.078 3.603
C3–H18 1.171 1.095 -1.643
C3–H19 1.109 1.096 -0.249
C5–H20 1.083 1.077 -0.184
C6–H21 1.093 1.078 -0.450
C8–H22 1.032 1.085 2.087
C8–H23 1.000 1.092 3.866
C8–H24 1.054 1.092 1.399
C11–H25 1.054 1.081 0.966
C12–H26 1.191 1.081 -2.606
C13–H27 1.057 1.081 0.782
C14–H28 1.135 1.080 -1.514
C15–H29 0.940 1.081 7.412

COC(=O)CC(=N)OCCl

Energy above the relaxed shape: 1.598 eV

18
positions, forces
C 0.881 3.616 0.140 -4.957 -3.417 5.225
O -0.022 2.503 -0.253 0.991 -1.299 0.601
C 0.377 1.297 0.275 2.677 0.225 0.121
O 1.407 1.174 0.960 -2.470 0.349 -1.225
C -0.481 0.163 -0.258 -3.452 3.907 -0.546
C -0.239 -1.204 0.055 4.536 -2.146 0.692
N 0.848 -1.629 0.617 -5.013 -4.546 -2.306
O -1.036 -2.057 -0.596 -1.564 0.874 0.077
C -0.860 -3.407 -0.340 -0.057 -0.830 -0.986
Cl -2.278 -4.301 -1.155 1.347 0.833 0.854
H 0.361 4.396 -0.185 -1.400 3.425 -1.705
H 1.796 3.444 -0.142 4.840 -0.662 -1.733
H 0.774 3.593 1.280 0.762 0.384 -1.493
H -1.527 0.457 0.131 1.164 -0.470 -0.708
H -0.571 0.343 -1.361 0.079 -0.350 0.879
H 1.380 -0.963 0.957 3.014 4.348 2.076
H -0.839 -3.627 0.720 -0.205 -0.123 0.023
H 0.067 -3.700 -0.835 -0.292 -0.501 0.154

Bond to hydrogen, length, relaxed length, force on H away from its neighbour:
C1–H11 0.992 1.082 3.985
C1–H12 0.973 1.087 5.172
C1–H13 1.145 1.086 -1.565
C5–H14 1.154 1.092 -1.413
C5–H15 1.121 1.089 -0.927
N7–H16 0.918 1.016 5.672
C9–H17 1.083 1.085 0.044
C9–H18 1.091 1.084 -0.183

CC(=O)COCOCc1ccc(Cl)cc1

Energy above the relaxed shape: 2.858 eV

28
positions, forces
C -0.331 0.157 -2.832 0.004 -0.030 -0.008
C 0.094 -1.084 -2.099 0.009 0.006 -0.006
O -0.677 -1.768 -1.466 -0.002 0.001 0.015
C 1.566 -1.461 -2.222 0.014 0.011 -0.020
O 2.081 -2.087 -1.073 -0.023 -0.002 -0.011
C 2.543 -1.148 -0.139 0.021 -0.017 0.033
O 1.557 -0.251 0.272 -0.102 -0.014 0.027
C 0.623 -0.832 1.190 0.372 0.460 0.285
C -0.430 0.190 1.488 -2.982 -5.384 -3.631
C -1.741 0.009 1.057 -0.820 -1.218 -0.867
C -2.715 0.964 1.328 -0.184 -0.087 -0.095
C -2.363 2.109 2.026 -1.311 0.871 0.127
Cl -3.569 3.306 2.366 -0.182 0.037 -0.026
C -1.059 2.315 2.461 -5.935 4.250 0.763
C -0.406 1.303 2.090 14.228 1.796 4.556
H 0.056 1.019 -2.286 0.011 0.016 0.004
H 0.098 0.183 -3.834 0.000 0.004 -0.002
H -1.413 0.214 -2.882 -0.016 -0.001 -0.001
H 2.155 -0.573 -2.480 -0.001 -0.006 0.009
H 1.647 -2.172 -3.048 -0.005 -0.001 0.008
H 2.926 -1.735 0.698 0.004 0.018 -0.015
H 3.330 -0.534 -0.581 -0.007 -0.001 0.008
H 0.180 -1.725 0.751 -0.108 0.073 0.001
H 1.164 -1.110 2.101 -0.027 0.049 0.004
H -1.998 -0.878 0.494 -0.196 -0.017 -0.064
H -3.735 0.827 0.998 0.046 0.009 0.017
H -0.808 3.214 3.003 0.447 -0.313 -0.052
H 0.919 1.501 2.522 -3.255 -0.509 -1.060

Bond to hydrogen, length, relaxed length, force on H away from its neighbour:
C1–H16 1.091 1.091 0.019
C1–H17 1.090 1.090 0.002
C1–H18 1.085 1.085 0.016
C4–H19 1.096 1.096 -0.008
C4–H20 1.093 1.093 -0.006
C6–H21 1.092 1.092 -0.020
C6–H22 1.092 1.092 -0.009
C8–H23 1.089 1.089 -0.016
C8–H24 1.095 1.095 -0.022
C10–H25 1.082 1.082 0.094
C11–H26 1.081 1.081 -0.050
C14–H27 1.079 1.079 -0.183
C15–H28 1.408 1.083 -3.461

CO/C=C\OP(=O)(O)O

Energy above the relaxed shape: 1.777 eV

16
positions, forces
C 1.569 -0.377 -1.576 -1.091 -3.291 0.763
O 0.247 0.033 -1.361 -2.072 2.174 0.498
C -0.804 -0.897 -1.089 6.444 0.876 -6.341
C -1.462 -0.855 -0.043 -6.053 -3.532 4.202
O -1.490 -0.061 1.002 0.497 1.497 1.377
P -0.195 0.806 1.467 -0.829 -5.533 3.656
O 0.963 -0.045 1.592 0.930 -0.608 0.113
O -0.726 1.436 2.795 0.492 -1.112 2.044
O -0.154 1.978 0.649 1.167 5.718 -8.687
H 1.867 -0.885 -0.643 0.497 0.214 -0.506
H 2.205 0.427 -1.814 0.387 1.087 -0.249
H 1.509 -1.111 -2.395 0.651 0.164 0.089
H -0.870 -1.573 -1.928 -0.572 -0.431 0.398
H -2.259 -1.693 0.045 1.243 1.595 -0.191
H -0.376 0.884 3.556 -0.731 1.097 -1.330
H 0.087 1.804 -0.424 -0.957 0.083 4.166

Bond to hydrogen, length, relaxed length, force on H away from its neighbour:
C1–H10 1.103 1.087 -0.392
C1–H11 1.052 1.084 1.121
C1–H12 1.101 1.091 -0.211
C3–H13 1.079 1.083 -0.004
C4–H14 1.160 1.078 -2.021
O8–H15 1.003 0.961 -1.868
O9–H16 1.113 0.970 -4.235